A relaxed molecule: calculated positions (Å); atoms in the order of the SMILES, hydrogens last

C=C[SiH2]CC(F)(F)F

Positions:
C1 -2.338 -0.624 1.368
C2 -1.545 0.126 0.593
Si3 0.256 0.346 0.955
C4 1.346 -0.355 -0.419
C5 1.264 0.359 -1.732
F6 0.008 0.384 -2.211
F7 1.668 1.634 -1.635
F8 2.022 -0.216 -2.675
H9 -1.954 -1.131 2.245
H10 -3.391 -0.755 1.156
H11 -1.986 0.609 -0.273
H12 0.604 1.766 1.145
H13 0.579 -0.415 2.178
H14 1.079 -1.398 -0.593
H15 2.388 -0.329 -0.099

Bonds of each atom but hydrogen, with their lengths:
C1: C2 1.339, H9 1.083, H10 1.082
C2: C1 1.339, Si3 1.850, H11 1.085
Si3: C2 1.850, C4 1.889, H12 1.474, H13 1.476
C4: Si3 1.889, C5 1.497, H14 1.091, H15 1.090
C5: C4 1.497, F6 1.344, F7 1.341, F8 1.340
F6: C5 1.344
F7: C5 1.341
F8: C5 1.340